Bonds broken and formed (computed, gas phase, 298.15 K, bond dissociation enthalpies in kJ/mol, ±2 kJ/mol):

CC(=O)Oc1cccc(CCN)c1 + hydrogen, [H][H] → CC(=O)Oc1cccc(C)c1 + methylamine, CN: ΔH -28.4 kJ/mol
  broken: C-C in CC(=O)Oc1cccc(CCN)c1 299.5, H-H in hydrogen, [H][H] 435.4
  formed: C-H in CC(=O)Oc1cccc(C)c1 375.5, C-H in methylamine, CN 387.8

c1coc(-c2cncs2)c1 + hydrogen chloride, Cl → Clc1cncs1 + furan, c1ccoc1: ΔH 74.7 kJ/mol
  broken: C-C in c1coc(-c2cncs2)c1 553.6, Cl-H in hydrogen chloride, Cl 431.1
  formed: C-Cl in Clc1cncs1 408.3, C-H in furan, c1ccoc1 501.7

FN1CCN(Cc2ccccc2)CC1 + hydrogen sulfide, S → thiophenol, Sc1ccccc1 + CN1CCN(F)CC1: ΔH 28.5 kJ/mol
  broken: C-C in FN1CCN(Cc2ccccc2)CC1 401.8, S-H in hydrogen sulfide, S 380.5
  formed: C-S in thiophenol, Sc1ccccc1 366.4, C-H in CN1CCN(F)CC1 387.4